# Acidities (computed, gas phase, 298.15 K, ±0.5 kcal/mol)

## C=NCCCO

ion formed: atom; deprotonation enthalpy (kcal/mol)
C=NCCC[O-]: O; 373.5

## Nc1ncccc1Cl

[NH-]c1ncccc1Cl: N; 358.0

## ON=Cc1cnsn1

[O-]N=Cc1cnsn1: O; 343.3

## O=C(O)CCC(=O)NO

O=C(O)CCC(=O)[N-]O: N; 323.9
O=C([O-])CCC(=O)NO: O; 327.7
O=C(O)CCC(=O)N[O-]: O; 336.6
O=C(O)[CH-]CC(=O)NO: C; 349.4
O=C(O)C[CH-]C(=O)NO: C; 349.5

## CC(=O)CCP(C)(C)=O

CC(=O)[CH-]CP(C)(C)=O: C; 353.3
[CH2-]C(=O)CCP(C)(C)=O: C; 356.9

## C=Cc1cscc1O

C=Cc1cscc1[O-]: O; 345.0

## CON(C(=O)O)C1CO1

CON(C(=O)[O-])C1CO1: O; 333.8